Electron affinities of radicals (calculated, gas phase, 298.15 K, from a machine-learned potential, ±0.02 eV):

radical: anion; electron affinity (eV)
COC(=O)[C]1NC(=O)C1C=O: COC(=O)[C-]1NC(=O)C1C=O; 1.868
COC1[CH]C(=O)N1: COC1[CH-]C(=O)N1; 1.955
COC1CC(=O)[N]1: COC1CC(=O)[N-]1; 3.042
COC(=O)C1NC(=O)[C]1C=O: COC(=O)C1NC(=O)[C-]1C=O; 3.139
COC(=O)C1[N]C(=O)C1C=O: COC(=O)C1[N-]C(=O)C1C=O; 3.488